# Calculated bond lengths and angles (isolated molecules, atoms numbered as in the SMILES, hydrogens last)

## CC(=O)NC[C@@H](CN)CCBr

| bond | length (Å) |
| --- | --- |
| C1-C2 | 1.509 |
| C2=O3 | 1.224 |
| C2-N4 | 1.354 |
| N4-C5 | 1.448 |
| C5-C6 | 1.531 |
| C6-C7 | 1.527 |
| C7-N8 | 1.471 |
| C6-C9 | 1.526 |
| C9-C10 | 1.515 |
| C10-Br11 | 1.954 |

| angle | value (degrees) |
| --- | --- |
| C1-C2-O3 | 121.3 |
| C1-C2-N4 | 115.4 |
| O3-C2-N4 | 123.3 |
| C2-N4-C5 | 122.5 |
| N4-C5-C6 | 113.6 |
| C5-C6-C7 | 112.3 |
| C5-C6-C9 | 112.6 |
| C7-C6-C9 | 111.3 |
| C6-C7-N8 | 112.5 |
| C6-C9-C10 | 115.0 |
| C9-C10-Br11 | 111.6 |

## CC(=O)O[C@@H](CCC(C)C)CC(F)(F)F

| bond | length (Å) |
| --- | --- |
| C1-C2 | 1.498 |
| C2=O3 | 1.205 |
| C2-O4 | 1.348 |
| O4-C5 | 1.441 |
| C5-C6 | 1.521 |
| C6-C7 | 1.528 |
| C7-C8 | 1.530 |
| C8-C9 | 1.524 |
| C8-C10 | 1.524 |
| C5-C11 | 1.516 |
| C11-C12 | 1.506 |
| C12-F13 | 1.335 |
| C12-F14 | 1.341 |
| C12-F15 | 1.341 |

| angle | value (degrees) |
| --- | --- |
| C1-C2-O3 | 125.6 |
| C1-C2-O4 | 110.7 |
| O3-C2-O4 | 123.7 |
| C2-O4-C5 | 116.0 |
| O4-C5-C6 | 109.0 |
| O4-C5-C11 | 106.4 |
| C6-C5-C11 | 112.6 |
| C5-C6-C7 | 114.5 |
| C6-C7-C8 | 115.5 |
| C7-C8-C9 | 111.8 |
| C7-C8-C10 | 109.5 |
| C9-C8-C10 | 110.8 |
| C5-C11-C12 | 114.3 |
| C11-C12-F13 | 113.2 |

## CC(=O)O[C@@H](CCN(C)C)Cc1ccccc1

| bond | length (Å) |
| --- | --- |
| C1-C2 | 1.501 |
| C2=O3 | 1.206 |
| C2-O4 | 1.343 |
| O4-C5 | 1.450 |
| C5-C6 | 1.518 |
| C6-C7 | 1.523 |
| C7-N8 | 1.456 |
| N8-C9 | 1.451 |
| N8-C10 | 1.454 |
| C5-C11 | 1.524 |
| C11-C12 | 1.507 |
| C12:C13 | 1.394 |
| C13:C14 | 1.392 |
| C14:C15 | 1.389 |
| C15:C16 | 1.392 |
| C16:C17 | 1.390 |
| C17:C12 | 1.398 |

| angle | value (degrees) |
| --- | --- |
| C1-C2-O3 | 124.9 |
| C1-C2-O4 | 111.0 |
| O3-C2-O4 | 124.1 |
| C2-O4-C5 | 116.0 |
| O4-C5-C6 | 108.8 |
| O4-C5-C11 | 107.1 |
| C6-C5-C11 | 114.8 |
| C5-C6-C7 | 112.8 |
| C6-C7-N8 | 113.2 |
| C7-N8-C9 | 109.6 |
| C7-N8-C10 | 111.4 |
| C9-N8-C10 | 109.9 |
| C5-C11-C12 | 115.6 |
| C11-C12-C13 | 120.4 |